## Computed reaction energies (gas phase, 298.15 K, ±0.4 to 1 kcal/mol)

{"reaction": "CC(=N)OCc1ccc(C(F)(F)F)cc1 + ClCl (chlorine) → CC(=N)OC(Cl)c1ccc(C(F)(F)F)cc1 + Cl (hydrogen chloride)", "type": "chlorination of a saturated carbon", "reaction_enthalpy_kcal_per_mol": -29.7}
{"reaction": "CC(=N)OCc1ccc(C(F)(F)F)cc1 + C (methane) → CC (ethane) + N=COCc1ccc(C(F)(F)F)cc1", "type": "exchange of groups with methane", "reaction_enthalpy_kcal_per_mol": 8.9}
{"reaction": "CC(=N)OCc1ccc(C(F)(F)F)cc1 + O[N+](=O)[O-] (nitric acid) → CC(=N)OCc1ccc(C(F)(F)F)cc1[N+](=O)[O-] + O (water)", "type": "nitration of the aromatic ring with nitric acid", "reaction_enthalpy_kcal_per_mol": -26.5}
{"reaction": "CC(=N)OCc1ccc(C(F)(F)F)cc1 + [H][H] (hydrogen) → CC(N)OCc1ccc(C(F)(F)F)cc1", "type": "hydrogenation of the C=N bond", "reaction_enthalpy_kcal_per_mol": -12.6}
{"reaction": "COCCOP(=O)(O)OC + ClCl (chlorine) → COCCOP(=O)(O)OCCl + Cl (hydrogen chloride)", "type": "chlorination of a saturated carbon", "reaction_enthalpy_kcal_per_mol": -30.6}
{"reaction": "COCCOP(=O)(O)OC + C (methane) → CCOC + COP(=O)(O)OC", "type": "exchange of groups with methane", "reaction_enthalpy_kcal_per_mol": 6.7}
{"reaction": "COCCOP(=O)(O)OC + C (methane) → CCOP(=O)(O)OC + COC (dimethyl ether)", "type": "exchange of groups with methane", "reaction_enthalpy_kcal_per_mol": 6.4}
{"reaction": "COCCOP(=O)(O)OC + O (water) → COCCO + COP(=O)(O)O (methyl phosphate)", "type": "hydrolysis of the phosphate", "reaction_enthalpy_kcal_per_mol": 3.3}
{"reaction": "FC1=CCCC1 + [H][H] (hydrogen) → FC1CCCC1 (fluorocyclopentane)", "type": "hydrogenation of the C=C bond", "reaction_enthalpy_kcal_per_mol": -28.8}
{"reaction": "FC1=CCCC1 + O (water) → OC1CCCC1F", "type": "addition of water to the C=C bond", "reaction_enthalpy_kcal_per_mol": -10.4}
{"reaction": "FC1=CCCC1 + Br (hydrogen bromide) → FC1CCCC1Br", "type": "addition of hydrogen bromide to the C=C bond", "reaction_enthalpy_kcal_per_mol": -17.6}
{"reaction": "FC1=CCCC1 + ClCl (chlorine) → FC1=CCCC1Cl + Cl (hydrogen chloride)", "type": "chlorination of a saturated carbon", "reaction_enthalpy_kcal_per_mol": -29.6}
{"reaction": "CS(=O)(=O)Oc1ccc(C=O)cc1 + ClCl (chlorine) → CS(=O)(=O)Oc1ccc(C=O)c(Cl)c1 + Cl (hydrogen chloride)", "type": "chlorination of the aromatic ring", "reaction_enthalpy_kcal_per_mol": -26.5}
{"reaction": "CS(=O)(=O)Oc1ccc(C=O)cc1 + O (water) → CS(=O)(=O)Oc1ccc(C(O)O)cc1", "type": "hydration of the carbonyl group", "reaction_enthalpy_kcal_per_mol": -3.9}
{"reaction": "CS(=O)(=O)Oc1ccc(C=O)cc1 + CO (methanol) → COC(O)c1ccc(OS(C)(=O)=O)cc1", "type": "addition of methanol to the carbonyl group", "reaction_enthalpy_kcal_per_mol": -8.7}
{"reaction": "CS(=O)(=O)Oc1ccc(C=O)cc1 + OO (hydrogen peroxide) → CS(=O)(=O)Oc1ccc(C(=O)O)cc1 + O (water)", "type": "oxidation of the C(=O)-H group with hydrogen peroxide", "reaction_enthalpy_kcal_per_mol": -87.3}